Computed electron affinities of radicals (isolated molecules, 298.15 K, machine-learned potential, ±2 kJ/mol)

radical	anion	electron affinity (kJ/mol)
CC[CH]C(=O)N=CCO	CC[CH-]C(=O)N=CCO	214.1